A molecule relaxed and distorted: calculated positions (bohr); atoms in the order of the SMILES, hydrogens last

# O=C1N[C@@H]([SiH3])[C@H]1Oc1ccccc1

0.0631 hartree higher:
Positions:
O1 0.128 5.392 1.441
C2 0.998 4.331 -0.535
N3 2.735 4.686 -2.341
C4 2.690 2.196 -3.577
Si5 5.430 0.110 -3.309
C6 0.390 1.749 -1.741
O7 0.759 -0.433 -0.515
C8 -1.160 -1.431 1.122
C9 -1.291 -3.835 1.647
C10 -3.325 -4.910 3.150
C11 -4.931 -3.355 4.107
C12 -4.845 -0.753 3.451
C13 -3.037 0.291 1.933
H14 4.054 6.173 -2.505
H15 2.111 2.493 -5.699
H16 5.011 -2.422 -4.137
H17 6.351 0.032 -0.475
H18 7.721 1.396 -4.796
H19 -1.470 1.576 -2.669
H20 0.330 -5.071 0.962
H21 -3.119 -6.833 3.585
H22 -6.424 -3.993 5.199
H23 -6.404 0.417 4.133
H24 -3.002 2.287 1.499

Relaxed:
Positions:
O1 0.253 5.432 1.192
C2 1.017 4.257 -0.597
N3 2.811 4.732 -2.387
C4 2.666 2.231 -3.625
Si5 5.534 0.149 -3.183
C6 0.416 1.662 -1.842
O7 0.803 -0.530 -0.409
C8 -1.172 -1.342 1.072
C9 -1.182 -3.901 1.676
C10 -3.098 -4.860 3.187
C11 -5.003 -3.283 4.085
C12 -4.962 -0.733 3.473
C13 -3.043 0.266 1.973
H14 4.061 6.157 -2.540
H15 2.115 2.365 -5.610
H16 5.004 -2.407 -4.151
H17 6.268 0.096 -0.503
H18 7.607 1.279 -4.677
H19 -1.424 1.626 -2.775
H20 0.303 -5.097 0.946
H21 -3.108 -6.849 3.654
H22 -6.495 -4.036 5.257
H23 -6.413 0.514 4.185
H24 -2.961 2.271 1.596